## Conformers of CCO[C@@H]1CCN(C(=O)O)[C@H]1O (computed, gas phase, atoms numbered as in the SMILES, hydrogens last, from a machine-learned potential, ±0.4 kJ/mol)

| conformer | shape | relative energy (kJ/mol) |
| --- | --- | --- |
| 1 | C1-C2-O3-C4 179°; C2-O3-C4-C5 -83°; C6-N7-C8-O9 167°; N7-C8-O10-H23 179°; N7-C11-O12-H25 -64°; hydrogen bond O12-H···O9 2.25 Å | 0.0 |
| 2 | C1-C2-O3-C4 177°; C2-O3-C4-C5 -172°; C6-N7-C8-O9 174°; N7-C8-O10-H23 180°; N7-C11-O12-H25 -62°; hydrogen bond O12-H···O9 2.13 Å | 0.7 |
| 3 | C1-C2-O3-C4 84°; C2-O3-C4-C5 -165°; C6-N7-C8-O9 169°; N7-C8-O10-H23 179°; N7-C11-O12-H25 -63°; hydrogen bond O12-H···O9 2.26 Å | 1.9 |
| 4 | C1-C2-O3-C4 -180°; C2-O3-C4-C5 -166°; C6-N7-C8-O9 -4°; N7-C8-O10-H23 179°; N7-C11-O12-H25 -66° | 3.0 |
| 5 | C1-C2-O3-C4 74°; C2-O3-C4-C5 -174°; C6-N7-C8-O9 174°; N7-C8-O10-H23 180°; N7-C11-O12-H25 -62°; hydrogen bond O12-H···O9 2.13 Å | 5.1 |